**Computed conformers (gas phase, atoms numbered as in the SMILES, hydrogens last, ±0.4 kJ/mol)**

**CN(C)CC(C)(C)[N+](=O)[O-]**

conformer: shape | energy above the lowest (kJ/mol)
1: C1-N2-C4-C5 -72°; N2-C4-C5-C6 -167°; C4-C5-N8-O9 49° | 0.0
2: C1-N2-C4-C5 -126°; N2-C4-C5-C6 174°; C4-C5-N8-O9 49° | 0.3
3: C1-N2-C4-C5 -112°; N2-C4-C5-C6 -64°; C4-C5-N8-O9 59° | 4.4
4: C1-N2-C4-C5 -59°; N2-C4-C5-C6 -173°; C4-C5-N8-O9 52° | 11.4
5: C1-N2-C4-C5 62°; N2-C4-C5-C6 -77°; C4-C5-N8-O9 78° | 19.0

**CCNNc1ccccc1**

1: C1-C2-N3-N4 176°; C2-N3-N4-C5 88°; N3-N4-C5-C6 -157° | 0.0
2: C1-C2-N3-N4 -73°; C2-N3-N4-C5 99°; N3-N4-C5-C6 26° | 1.3
3: C1-C2-N3-N4 -173°; C2-N3-N4-C5 92°; N3-N4-C5-C6 161° | 2.0
4: C1-C2-N3-N4 -73°; C2-N3-N4-C5 147°; N3-N4-C5-C6 -26° | 4.1
5: C1-C2-N3-N4 -176°; C2-N3-N4-C5 -157°; N3-N4-C5-C6 -159° | 4.8

**C#CCC(=O)Oc1ccccc1**

1: C2-C3-C4-O5 2°; C3-C4-O6-C7 180°; C4-O6-C7-C8 -63° | 0.0
2: C2-C3-C4-O5 115°; C3-C4-O6-C7 177°; C4-O6-C7-C8 -62° | 0.3
3: C2-C3-C4-O5 -1°; C3-C4-O6-C7 0°; C4-O6-C7-C8 92° | 17.1

**O=C(O)[C@@H](Cc1ccc(F)cc1)[N+](=O)[O-]**

1: O1-C2-O3-H16 -3°; O1-C2-C4-C5 19°; C2-C4-C5-C6 -180°; C4-C5-C6-C7 84°; C2-C4-N13-O14 -63° | 0.0
2: O1-C2-O3-H16 -4°; O1-C2-C4-C5 -16°; C2-C4-C5-C6 -74°; C4-C5-C6-C7 98°; C2-C4-N13-O14 -20° | 1.5
3: O1-C2-O3-H16 -178°; O1-C2-C4-C5 68°; C2-C4-C5-C6 64°; C4-C5-C6-C7 92°; C2-C4-N13-O14 -21°; hydrogen bond O3-H···O14 1.73 Å | 2.1
4: O1-C2-O3-H16 0°; O1-C2-C4-C5 -115°; C2-C4-C5-C6 -176°; C4-C5-C6-C7 -99°; C2-C4-N13-O14 94° | 2.1

**COC(=O)OCOC(F)(F)F**

1: C1-O2-C3-O4 0°; O2-C3-O5-C6 -176°; C3-O5-C6-O7 81°; O5-C6-O7-C8 85°; C6-O7-C8-F9 60° | 0.0
2: C1-O2-C3-O4 0°; O2-C3-O5-C6 175°; C3-O5-C6-O7 -82°; O5-C6-O7-C8 159°; C6-O7-C8-F9 56° | 5.6
3: C1-O2-C3-O4 0°; O2-C3-O5-C6 180°; C3-O5-C6-O7 -180°; O5-C6-O7-C8 -91°; C6-O7-C8-F9 177° | 6.7
4: C1-O2-C3-O4 2°; O2-C3-O5-C6 5°; C3-O5-C6-O7 73°; O5-C6-O7-C8 85°; C6-O7-C8-F9 61° | 13.2
5: C1-O2-C3-O4 0°; O2-C3-O5-C6 180°; C3-O5-C6-O7 180°; O5-C6-O7-C8 -180°; C6-O7-C8-F9 -60° | 14.3

**CC(=O)Oc1ccncc1C(C)(C)C**

1: C1-C2-O4-C5 -179°; C2-O4-C5-C6 60°; C9-C10-C11-C12 0° | 0.0
2: C1-C2-O4-C5 178°; C2-O4-C5-C6 -88°; C9-C10-C11-C12 -179° | 8.8
3: C1-C2-O4-C5 8°; C2-O4-C5-C6 71°; C9-C10-C11-C12 -1° | 15.9